Conformers (calculated, isolated molecules, atoms numbered as in the SMILES, hydrogens last, machine-learned potential, ±0.1 kcal/mol):

CC(=O)/C=C\C=C\CCO

conformer	shape	ΔE (kcal/mol)
1	C1-C2-C4-C5 179°; C4-C5-C6-C7 -179°; C6-C7-C8-C9 108°; C7-C8-C9-O10 -66°; C8-C9-O10-H22 49°	0.00
2	C1-C2-C4-C5 -176°; C4-C5-C6-C7 -179°; C6-C7-C8-C9 -11°; C7-C8-C9-O10 -68°; C8-C9-O10-H22 65°	0.67
3	C1-C2-C4-C5 179°; C4-C5-C6-C7 180°; C6-C7-C8-C9 -1°; C7-C8-C9-O10 -179°; C8-C9-O10-H22 179°	1.03
4	C1-C2-C4-C5 -177°; C4-C5-C6-C7 -179°; C6-C7-C8-C9 -107°; C7-C8-C9-O10 -60°; C8-C9-O10-H22 75°	1.09
5	C1-C2-C4-C5 -178°; C4-C5-C6-C7 -179°; C6-C7-C8-C9 -114°; C7-C8-C9-O10 -176°; C8-C9-O10-H22 -175°	1.09

CC(=O)/C=C/C=C\Cc1ccccc1

conformer	shape	ΔE (kcal/mol)
1	C1-C2-C4-C5 -1°; C4-C5-C6-C7 179°; C6-C7-C8-C9 -111°; C7-C8-C9-C10 -119°	0.00
2	C1-C2-C4-C5 1°; C4-C5-C6-C7 -179°; C6-C7-C8-C9 -117°; C7-C8-C9-C10 -100°	0.18
3	C1-C2-C4-C5 180°; C4-C5-C6-C7 180°; C6-C7-C8-C9 -114°; C7-C8-C9-C10 -113°	0.20
4	C1-C2-C4-C5 179°; C4-C5-C6-C7 -179°; C6-C7-C8-C9 111°; C7-C8-C9-C10 101°	0.26

CC(=O)/C=C\C=C\Cc1ccccc1

conformer	shape	ΔE (kcal/mol)
1	C1-C2-C4-C5 178°; C4-C5-C6-C7 179°; C6-C7-C8-C9 118°; C7-C8-C9-C10 -68°	0.00
2	C1-C2-C4-C5 -180°; C4-C5-C6-C7 -179°; C6-C7-C8-C9 -115°; C7-C8-C9-C10 -108°	0.03
3	C1-C2-C4-C5 -177°; C4-C5-C6-C7 179°; C6-C7-C8-C9 0°; C7-C8-C9-C10 90°	0.46
4	C1-C2-C4-C5 -5°; C4-C5-C6-C7 179°; C6-C7-C8-C9 -1°; C7-C8-C9-C10 -89°	1.17

CC(=O)/C=C/C=C/N

conformer	shape	ΔE (kcal/mol)
1	C1-C2-C4-C5 0°; C4-C5-C6-C7 -180°; C6-C7-N8-H16 -17°	0.00
2	C1-C2-C4-C5 -178°; C4-C5-C6-C7 -179°; C6-C7-N8-H16 -157°	0.08
3	C1-C2-C4-C5 2°; C4-C5-C6-C7 -21°; C6-C7-N8-H16 14°	3.17
4	C1-C2-C4-C5 -180°; C4-C5-C6-C7 20°; C6-C7-N8-H16 -152°	3.61

CC(=O)/C=C\C=C/N

conformer	shape	ΔE (kcal/mol)
1	C1-C2-C4-C5 177°; C4-C5-C6-C7 180°; C6-C7-N8-H16 -159°	0.00
2	C1-C2-C4-C5 178°; C4-C5-C6-C7 28°; C6-C7-N8-H16 -174°; hydrogen bond N8-H···O3 1.74 Å	0.93
3	C1-C2-C4-C5 1°; C4-C5-C6-C7 -178°; C6-C7-N8-H16 20°	1.74
4	C1-C2-C4-C5 -31°; C4-C5-C6-C7 -47°; C6-C7-N8-H16 -17°	3.43

CC(=O)/C=C\C=C\N

conformer	shape	ΔE (kcal/mol)
1	C1-C2-C4-C5 179°; C4-C5-C6-C7 180°; C6-C7-N8-H16 16°	0.00
2	C1-C2-C4-C5 1°; C4-C5-C6-C7 179°; C6-C7-N8-H16 157°	2.67
3	C1-C2-C4-C5 38°; C4-C5-C6-C7 37°; C6-C7-N8-H16 -14°	6.68